Computed bonds broken and formed (gas phase, 298.15 K, bond dissociation enthalpies in kJ/mol, ±2 kJ/mol)

CC(C)(C)C=CC(C=O)c1ccc(N)cc1 + hydrogen bromide, Br → Nc1ccc(Br)cc1 + CC(C)(C)C=CCC=O
Broken: C-C in CC(C)(C)C=CC(C=O)c1ccc(N)cc1 341.2, Br-H in hydrogen bromide, Br 364.7
Formed: C-Br in Nc1ccc(Br)cc1 347.1, C-H in CC(C)(C)C=CCC=O 328.9
ΔH = 705.9 - 676.0 = 29.9 kJ/mol

CSC1(CO)CC1 + hydrogen, [H][H] → water, O + CSC1(C)CC1
Broken: O-C in CSC1(CO)CC1 392.2, H-H in hydrogen, [H][H] 435.4
Formed: O-H in water, O 496.4, C-H in CSC1(C)CC1 415.3
ΔH = 827.6 - 911.7 = -84.1 kJ/mol

CCC(=O)OCCc1ccccc1 + hydrogen sulfide, S → CCS + O=COCCc1ccccc1
Broken: C-C in CCC(=O)OCCc1ccccc1 391.0, S-H in hydrogen sulfide, S 380.5
Formed: C-S in CCS 310.7, C-H in O=COCCc1ccccc1 414.5
ΔH = 771.5 - 725.2 = 46.3 kJ/mol

CCCC=CCC1CC1 + hydrogen, [H][H] → propane, CCC + allylcyclopropane, C=CCC1CC1
Broken: C-C in CCCC=CCC1CC1 421.4, H-H in hydrogen, [H][H] 435.4
Formed: C-H in propane, CCC 424.1, C-H in allylcyclopropane, C=CCC1CC1 464.9
ΔH = 856.8 - 889.0 = -32.2 kJ/mol